Electron affinities of radicals, calculated (gas phase, 298.15 K, machine-learned potential, ±2 kJ/mol)

radical: anion; electron affinity (kJ/mol)
- C#CC1CCC(C)(F)CC1C[NH]: C#CC1CCC(C)(F)CC1C[NH-]; 99.1
- Cc1ccncc1C[NH]: Cc1ccncc1C[NH-]; 121.1
- Nc1ccc([C](NC2CC2)C(=O)O)cc1: Nc1ccc([C-](NC2CC2)C(=O)O)cc1; 149.2
- CC(=O)C=CCO[O]: CC(=O)C=CCO[O-]; 173.5
- COc1cccc(C[CH]C(=O)O)c1: COc1cccc(C[CH-]C(=O)O)c1; 192.3
- [NH]c1ccc(C(NC2CC2)C(=O)O)cc1: [NH-]c1ccc(C(NC2CC2)C(=O)O)cc1; 197.6
- [CH2]C(=O)OCNc1cccc([N+](=O)[O-])c1: [CH2-]C(=O)OCNc1cccc([N+](=O)[O-])c1; 225.4
- N#Cc1ccc(C=NOC(=O)[CH]CO)cc1: N#Cc1ccc(C=NOC(=O)[CH-]CO)cc1; 246.5
- [CH2]C(=O)C=CCOO: [CH2-]C(=O)C=CCOO; 253.8
- CC(=O)OC[N]c1cccc([N+](=O)[O-])c1: CC(=O)OC[N-]c1cccc([N+](=O)[O-])c1; 258.5
- [CH2]C(=O)Oc1nc2ccc(CC)cc2[nH]1: [CH2-]C(=O)Oc1nc2ccc(CC)cc2[nH]1; 269.1
- N#Cc1ccc(C=NOC(=O)CC[O])cc1: N#Cc1ccc(C=NOC(=O)CC[O-])cc1; 269.2
- CCc1nccc([S])n1: CCc1nccc([S-])n1; 295.5
- [C]#CC1CCC(C)(F)CC1CN: [C-]#CC1CCC(C)(F)CC1CN; 312.2
- CC#CC1=NC=N[N]1: CC#Cc1ncn[n-]1; 322.3
- CCc1ccc2c(c1)[N]C(OC(C)=O)=N2: CCc1ccc2nc(OC(C)=O)[n-]c2c1; 331.0
- COc1cccc(CCC([O])=O)c1: COc1cccc(CCC(=O)[O-])c1; 350.4